Bond lengths and angles (computed, gas phase, atoms numbered as in the SMILES, hydrogens last):

**C=C[C@H](N/C=C\C#CC)[S@@](C)=O**

bond: length (Å)
C1=C2: 1.333
C2-C3: 1.490
C3-N4: 1.438
N4-C5: 1.384
C5=C6: 1.347
C6-C7: 1.422
C7#C8: 1.210
C8-C9: 1.459
C3-S10: 1.847
S10-C11: 1.796
S10=O12: 1.486

angle: value (degrees)
C1-C2-C3: 123.3
C2-C3-N4: 113.5
C2-C3-S10: 110.9
N4-C3-S10: 106.4
C3-N4-C5: 118.5
N4-C5-C6: 123.8
C5-C6-C7: 121.2
C6-C7-C8: 175.9
C7-C8-C9: 179.7
C3-S10-C11: 98.2
C3-S10-O12: 104.7
C11-S10-O12: 105.9

**CO/C(O)=C/C(=O)CC(N)=O**

bond: length (Å)
C1-O2: 1.427
O2-C3: 1.318
C3-O4: 1.300
C3=C5: 1.383
C5-C6: 1.420
C6=O7: 1.254
C6-C8: 1.508
C8-C9: 1.527
C9-N10: 1.353
C9=O11: 1.215

angle: value (degrees)
C1-O2-C3: 117.5
O2-C3-O4: 111.6
O2-C3-C5: 125.8
O4-C3-C5: 122.6
C3-C5-C6: 118.5
C5-C6-O7: 122.8
C5-C6-C8: 118.5
O7-C6-C8: 118.8
C6-C8-C9: 113.8
C8-C9-N10: 114.9
C8-C9-O11: 121.1
N10-C9-O11: 123.9

**CO/C(O)=C\C(=O)CC(N)=O**

bond: length (Å)
C1-O2: 1.437
O2-C3: 1.319
C3-O4: 1.346
C3=C5: 1.355
C5-C6: 1.452
C6=O7: 1.225
C6-C8: 1.520
C8-C9: 1.523
C9-N10: 1.357
C9=O11: 1.217

angle: value (degrees)
C1-O2-C3: 117.7
O2-C3-O4: 113.0
O2-C3-C5: 123.7
O4-C3-C5: 123.3
C3-C5-C6: 127.1
C5-C6-O7: 119.9
C5-C6-C8: 121.3
O7-C6-C8: 118.6
C6-C8-C9: 109.4
C8-C9-N10: 113.5
C8-C9-O11: 123.2
N10-C9-O11: 123.3

**CCc1cn[nH]c1/C=C/[C@H]1C[C@@H]2SCC[C@@H](/C=N/O)[C@]2(CN)CN1**

bond: length (Å)
C1-C2: 1.528
C2-C3: 1.494
C3:C4: 1.410
C4:N5: 1.329
N5:N6: 1.343
N6:C7: 1.358
C7-C8: 1.450
C8=C9: 1.339
C9-C10: 1.498
C10-C11: 1.532
C11-C12: 1.532
C12-S13: 1.823
S13-C14: 1.803
C14-C15: 1.519
C15-C16: 1.535
C16-C17: 1.500
C17=N18: 1.274
N18-O19: 1.405
C16-C20: 1.551
C20-C21: 1.544
C21-N22: 1.460
C20-C23: 1.531
C23-N24: 1.463
C7:C3: 1.387
N24-C10: 1.456
C20-C12: 1.542

angle: value (degrees)
C1-C2-C3: 112.6
C2-C3-C4: 128.3
C2-C3-C7: 127.4
C4-C3-C7: 104.3
C3-C4-N5: 112.3
C4-N5-N6: 104.1
N5-N6-C7: 113.5
N6-C7-C8: 124.6
N6-C7-C3: 105.9
C8-C7-C3: 129.5
C7-C8-C9: 125.7
C8-C9-C10: 124.6
C9-C10-C11: 109.8
C9-C10-N24: 111.7

**CCc1cn[nH]c1/C=C\[C@H]1C[C@H]2SCC[C@@H](/C=N/O)[C@]2(CN)CN1**

bond: length (Å)
C1-C2: 1.528
C2-C3: 1.495
C3:C4: 1.406
C4:N5: 1.335
N5:N6: 1.336
N6:C7: 1.354
C7-C8: 1.451
C8=C9: 1.346
C9-C10: 1.509
C10-C11: 1.531
C11-C12: 1.527
C12-S13: 1.810
S13-C14: 1.807
C14-C15: 1.521
C15-C16: 1.535
C16-C17: 1.497
C17=N18: 1.274
N18-O19: 1.407
C16-C20: 1.551
C20-C21: 1.541
C21-N22: 1.464
C20-C23: 1.532
C23-N24: 1.465
C7:C3: 1.392
N24-C10: 1.471
C20-C12: 1.543

angle: value (degrees)
C1-C2-C3: 112.6
C2-C3-C4: 128.1
C2-C3-C7: 127.9
C4-C3-C7: 104.0
C3-C4-N5: 112.2
C4-N5-N6: 104.3
N5-N6-C7: 113.4
N6-C7-C8: 124.6
N6-C7-C3: 106.2
C8-C7-C3: 129.2
C7-C8-C9: 130.5
C8-C9-C10: 129.7
C9-C10-C11: 111.8
C9-C10-N24: 113.4

**FC(F)(F)Oc1cccc2cc[nH]c12**

bond: length (Å)
F1-C2: 1.339
C2-F3: 1.329
C2-F4: 1.321
C2-O5: 1.346
O5-C6: 1.403
C6:C7: 1.376
C7:C8: 1.406
C8:C9: 1.382
C9:C10: 1.402
C10:C11: 1.434
C11:C12: 1.366
C12:N13: 1.377
N13:C14: 1.367
C14:C6: 1.392
C14:C10: 1.412

angle: value (degrees)
F1-C2-F3: 107.0
F1-C2-F4: 108.2
F1-C2-O5: 112.2
F3-C2-F4: 108.7
F3-C2-O5: 113.0
F4-C2-O5: 107.7
C2-O5-C6: 116.1
O5-C6-C7: 120.9
O5-C6-C14: 119.4
C7-C6-C14: 119.6
C6-C7-C8: 119.9
C7-C8-C9: 121.3
C8-C9-C10: 119.1
C9-C10-C11: 134.4